Relaxed molecules, computed positions (Å). Atoms in the order of the SMILES, hydrogens last

Positions:
C1 2.391 -1.641 -0.478
O2 0.978 -1.421 -0.566
C3 0.566 -0.259 -0.048
O4 1.318 0.547 0.454
C5 -0.904 -0.065 -0.157
C6 -1.720 -1.145 -0.800
C7 -1.403 1.080 0.336
Si8 -0.437 2.463 1.150
H9 2.926 -0.867 -1.021
H10 2.708 -1.631 0.562
H11 2.562 -2.614 -0.924
H12 -2.773 -0.873 -0.799
H13 -1.399 -1.314 -1.827
H14 -1.599 -2.091 -0.272
H15 -2.479 1.207 0.249
H16 0.517 3.109 0.233
H17 -1.462 3.475 1.502
H18 0.209 2.041 2.404

Bonds of each atom but hydrogen, with their lengths:
C1: O2 1.433, H9 1.086, H10 1.087, H11 1.084
O2: C1 1.433, C3 1.337
C3: O2 1.337, O4 1.211, C5 1.487
O4: C3 1.211
C5: C3 1.487, C6 1.499, C7 1.343
C6: C5 1.499, H12 1.088, H13 1.089, H14 1.090
C7: C5 1.343, Si8 1.873, H15 1.087
Si8: C7 1.873, H16 1.473, H17 1.483, H18 1.472

Double bonds: C3=O4, C5=C7

SMILES: COC(=O)/C(C)=C\[SiH3]


Positions:
C1 -1.347 1.297 1.807
C2 -0.916 0.224 1.127
C3 -1.516 -1.126 1.406
C4 0.145 0.338 0.105
C5 0.712 1.706 -0.144
C6 0.553 -0.763 -0.551
C7 1.622 -0.841 -1.605
C8 1.072 -1.294 -2.887
N9 0.623 -1.657 -3.889
H10 -0.949 2.287 1.644
H11 -2.123 1.197 2.553
H12 -1.981 -1.546 0.514
H13 -2.277 -1.043 2.178
H14 -0.761 -1.834 1.747
H15 1.164 2.106 0.764
H16 -0.077 2.396 -0.445
H17 1.467 1.712 -0.922
H18 0.084 -1.710 -0.327
H19 2.389 -1.558 -1.307
H20 2.121 0.110 -1.768

Bonds of each atom but hydrogen, with their lengths:
C1: C2 1.341, H10 1.079, H11 1.081
C2: C1 1.341, C3 1.503, C4 1.478
C3: C2 1.503, H12 1.090, H13 1.087, H14 1.090
C4: C2 1.478, C5 1.502, C6 1.345
C5: C4 1.502, H15 1.090, H16 1.091, H17 1.084
C6: C4 1.345, C7 1.503, H18 1.080
C7: C6 1.503, C8 1.467, H19 1.091, H20 1.086
C8: C7 1.467, N9 1.156
N9: C8 1.156

Double bonds: C1=C2, C4=C6
Triple bond: C8#N9

SMILES: C=C(C)/C(C)=C/CC#N